# Computed reaction energies (gas phase, 298.15 K, machine-learned potential, ±3 kJ/mol)

reaction: type; heat of reaction (kJ/mol)
BrC=Cc1cccc(-c2ccco2)c1 + Br (hydrogen bromide) -> BrCC(Br)c1cccc(-c2ccco2)c1: addition of hydrogen bromide to the C=C bond; -68.7
NC(Cc1ccccc1)C(=O)OCCl + C (methane) -> CC(N)Cc1ccccc1 + O=COCCl: exchange of groups with methane; 42.8
C[Si](C)(C)C1OCOO1 + ClCl (chlorine) -> C[Si](C)(C)C1(Cl)OCOO1 + Cl (hydrogen chloride): chlorination of a saturated carbon; -151.2
C#CCCC(=O)ON=Cc1ccccc1 + [H][H] (hydrogen) -> C#CCCC(=O)ONCc1ccccc1: hydrogenation of the C=N bond; -70.7
FC(F)(F)c1nccc(S)n1 + ClCl (chlorine) -> FC(F)(F)c1ncc(Cl)c(S)n1 + Cl (hydrogen chloride): chlorination of the aromatic ring; -113.7
C=CC=NSC + [H][H] (hydrogen) -> CCC=NSC: hydrogenation of the C=C bond; -112.3
C#Cc1ccc(S)o1 + ClCl (chlorine) -> C#Cc1cc(Cl)c(S)o1 + Cl (hydrogen chloride): chlorination of the aromatic ring; -106.2
CC1CC(S(C)(=O)=O)S1 + ClCl (chlorine) -> CC1SC(S(C)(=O)=O)C1Cl + Cl (hydrogen chloride): chlorination of a saturated carbon; -120.4